Distorted molecules: computed positions (Å) and forces (eV/Å, ±0.009); atoms in the order of the SMILES, hydrogens last

# CC(C)(C)C[C@H](Br)c1ccc(C#N)cc1

Energy above the relaxed shape: 1.189 eV

atom,x (Å),y (Å),z (Å),Fx (eV/Å),Fy (eV/Å),Fz (eV/Å)
C1,3.085,-0.533,-1.247,0.760,2.244,2.900
C2,1.654,-0.105,-1.051,-1.154,0.616,1.158
C3,0.772,-1.362,-0.872,2.262,-0.491,-1.008
C4,1.147,0.673,-2.285,1.895,1.265,1.411
C5,1.612,0.790,0.299,1.052,2.057,-3.707
C6,0.336,1.638,0.551,-0.036,-3.048,-0.601
Br7,0.702,2.817,1.924,0.236,1.464,1.606
C8,-0.904,0.781,0.880,1.855,0.248,-0.051
C9,-2.042,0.884,0.119,-0.365,1.006,0.061
C10,-3.175,0.187,0.421,2.279,-1.931,2.885
C11,-3.119,-0.741,1.494,0.626,0.255,-1.139
C12,-4.237,-1.568,1.765,-3.829,-2.265,1.481
N13,-5.202,-2.217,2.066,3.319,2.132,-1.146
C14,-1.916,-0.943,2.182,-0.681,-0.882,1.586
C15,-0.819,-0.165,1.895,0.474,0.247,0.445
H16,3.775,0.323,-1.352,-0.452,-0.061,-0.315
H17,3.194,-1.140,-2.055,0.351,-1.923,-2.258
H18,3.481,-0.999,-0.329,-0.329,-0.336,-0.373
H19,1.093,-1.923,0.025,-0.276,0.124,-0.465
H20,-0.235,-1.068,-0.798,-1.300,-0.033,0.039
H21,0.963,-1.981,-1.804,-0.564,0.383,1.173
H22,1.333,0.169,-3.193,0.214,-0.823,-0.958
H23,1.682,1.642,-2.347,-0.005,-0.423,-0.027
H24,0.137,0.949,-2.249,-1.647,0.013,0.223
H25,1.945,0.212,1.086,0.048,-1.435,1.953
H26,2.504,1.521,0.180,-1.506,-0.733,0.044
H27,0.151,2.201,-0.327,-0.273,0.635,-0.718
H28,-2.138,1.655,-0.606,0.271,0.403,-0.718
H29,-4.036,0.269,-0.084,-2.904,0.489,-1.854
H30,-1.914,-1.662,3.052,0.114,0.812,-1.228
H31,0.088,-0.242,2.509,-0.436,-0.011,-0.399

# COC(=O)[C@](O)(CCO)OC

Energy above the relaxed shape: 1.084 eV

atom,x (Å),y (Å),z (Å),Fx (eV/Å),Fy (eV/Å),Fz (eV/Å)
C1,0.162,1.809,-2.731,-3.138,2.175,0.976
O2,0.123,1.355,-1.394,0.315,0.883,0.557
C3,-0.185,0.105,-1.234,0.655,-2.780,-0.612
O4,-0.341,-0.730,-2.143,-0.027,1.638,1.462
C5,-0.088,-0.352,0.278,-0.210,-0.789,-1.815
O6,-0.231,-1.744,0.278,-0.602,-0.478,-1.316
C7,-1.154,0.336,1.076,3.247,3.049,-0.270
C8,-1.205,-0.107,2.440,0.658,-2.605,3.605
O9,-1.844,-1.376,2.565,-0.678,-0.806,-0.287
O10,1.136,-0.045,0.775,1.680,1.013,1.486
C11,2.319,-0.688,0.247,-1.289,3.072,-2.091
H12,0.323,2.879,-2.777,0.352,0.095,0.664
H13,-0.846,1.691,-3.102,-0.032,-0.379,-0.638
H14,0.857,1.345,-3.286,2.283,-1.937,-1.847
H15,-0.307,-1.969,-0.684,-0.032,-0.086,0.911
H16,-2.068,0.330,0.607,-2.149,-0.355,-1.074
H17,-0.809,1.413,1.092,-0.436,-0.881,-0.102
H18,-1.836,0.491,3.093,0.308,0.558,-0.161
H19,-0.192,-0.291,2.961,-1.150,1.128,-1.088
H20,-1.528,-1.983,1.882,0.145,0.433,0.212
H21,2.372,-0.321,-0.830,0.474,-0.577,1.082
H22,2.177,-1.706,0.234,-0.024,-2.368,0.195
H23,3.196,-0.353,0.792,-0.348,-0.005,0.153